## Calculated enthalpies of isomers (isolated molecules, 298.15 K)

### C12H21BrClFN4O3S (±0.3 kcal/mol)

| isomer | ΔH relative to the lowest isomer listed (kcal/mol) |
| --- | --- |
| CC[C@@]1(S(=O)(=O)NCNC(C)=O)C[C@](Br)(/C(F)=C\Cl)CN1CN | 0.2 |
| CC[C@@]1(S(=O)(=O)NCNC(C)=O)C[C@@](Br)(/C(F)=C/Cl)CN1CN | 3.8 |
| CC[C@@]1(S(=O)(=O)NCNC(C)=O)C[C@](Br)(/C(F)=C/Cl)CN1CN | 0.0 |
| CC[C@@]1(S(=O)(=O)NCNC(C)=O)C[C@@](Br)(/C(F)=C\Cl)CN1CN | 6.2 |

### C3H6BrNO (±0.16 kcal/mol)

| isomer | ΔH relative to the lowest isomer listed (kcal/mol) |
| --- | --- |
| OC/N=C/CBr | 0.0 |
| OC/N=C\CBr | 3.7 |

### C13H17N5O3S (±0.3 kcal/mol)

| isomer | ΔH relative to the lowest isomer listed (kcal/mol) |
| --- | --- |
| C=C[C@@H]1CC[C@H](C(N)=O)[C@@H](C(=O)Nc2[nH]nnc2C=O)SC1 | 0.0 |
| C=C[C@@H]1CC[C@H](C(N)=O)[C@H](C(=O)Nc2[nH]nnc2C=O)SC1 | 2.1 |
| C=C[C@@H]1CC[C@@H](C(N)=O)[C@@H](C(=O)Nc2[nH]nnc2C=O)SC1 | 1.5 |
| C=C[C@@H]1CC[C@@H](C(N)=O)[C@H](C(=O)Nc2[nH]nnc2C=O)SC1 | 0.7 |

### C10H13NO2 (±0.6 kcal/mol)

| isomer | ΔH relative to the lowest isomer listed (kcal/mol) |
| --- | --- |
| CC(C)c1cc(O)ccc1C(N)=O | 3.3 |
| C=C[C@@H]1Cc2ocnc2[C@H](C)[C@H]1O | 37.7 |
| CC(C)(C)c1cccc(C(=O)O)n1 | 0.0 |
| CC(=O)CCOCc1ccncc1 | 36.3 |
| N[C@@](O)(C=O)CCc1ccccc1 | 22.0 |

### C15H20O (±0.7 kcal/mol)

| isomer | ΔH relative to the lowest isomer listed (kcal/mol) |
| --- | --- |
| CC(C)(C)CC(=O)/C=C/Cc1ccccc1 | 0.0 |
| Cc1ccc(C[C@@H](CC=O)C2CCC2)cc1 | 12.0 |
| O=CC[C@@H](Cc1ccccc1)CC1CCC1 | 16.5 |
| CC(C)C/C=C/C(=O)CCc1ccccc1 | 1.0 |

### C5H12OSi (±0.17 kcal/mol)

| isomer | ΔH relative to the lowest isomer listed (kcal/mol) |
| --- | --- |
| COC/C=C\C[SiH3] | 1.2 |
| COC/C=C/C[SiH3] | 0.0 |

### C8H15O2P (±0.2 kcal/mol)

| isomer | ΔH relative to the lowest isomer listed (kcal/mol) |
| --- | --- |
| CCCOC(=O)/C=C/P(C)C | 0.0 |
| CCCOC(=O)/C=C\P(C)C | 0.7 |

### C12H20B2N2O5 (±0.3 kcal/mol)

| isomer | ΔH relative to the lowest isomer listed (kcal/mol) |
| --- | --- |
| C[C@@H](Cc1cnccc1B(O)O)[C@]1(OB(O)O)CCNC1 | 2.1 |
| C[C@@H](Cc1cnccc1B(O)O)[C@@]1(OB(O)O)CCNC1 | 0.0 |